Calculated reaction enthalpies from bond strengths (isolated molecules, 298.15 K, bond dissociation enthalpies in kcal/mol, ±0.5 kcal/mol):

CC(=O)CCC(=O)OO + hydrogen ([H][H]) -> O=CCCC(=O)OO + methane (C): ΔH -4.7 kcal/mol
  broken: C-C in CC(=O)CCC(=O)OO 86.4, H-H in hydrogen ([H][H]) 104.1
  formed: C-H in O=CCCC(=O)OO 90.5, C-H in methane (C) 104.7